## Geometry (calculated, isolated molecules, Å, at the energy minimum)

### CCN1C[C@@H]2C[C@H](O)[C@@H](F)[C@@H]2[C@@H]1C(=O)O, C10H16FNO3

31
C10H16FNO3
C -0.5422 1.8681 -2.5824
C -0.4235 0.3731 -2.3565
N -0.2927 -0.0419 -0.9592
C -0.3090 -1.5083 -0.8771
C 0.1956 -1.8486 0.5248
C -0.9041 -1.9896 1.5909
C -1.1041 -0.5866 2.1582
O -1.9470 0.2269 1.3761
C 0.3242 -0.0494 2.1937
F 0.9716 -0.6272 3.2895
C 1.0194 -0.5900 0.9365
C 0.9649 0.3138 -0.3190
C 1.0784 1.7696 0.0648
O 0.1744 2.5267 0.2838
O 2.3770 2.1104 0.2063
H -1.3152 2.2976 -1.9503
H -0.7962 2.0475 -3.6263
H 0.3899 2.3915 -2.3795
H 0.4240 -0.0275 -2.9352
H -1.3218 -0.1171 -2.7333
H -1.3140 -1.8793 -1.0753
H 0.3672 -1.9309 -1.6349
H 0.8149 -2.7415 0.4876
H -0.5553 -2.6461 2.3882
H -1.8331 -2.3949 1.1932
H -1.5245 -0.5983 3.1615
H -1.5430 0.3395 0.4969
H 0.3617 1.0299 2.3229
H 2.0534 -0.8071 1.1921
H 1.8226 0.0670 -0.9622
H 2.3866 3.0226 0.5241

Rotational constants (GHz): 0.862, 0.562, 0.453

### O=C1C[C@@H]1CCl, C4H5ClO

11
C4H5ClO
O 0.2465 -2.4672 -0.4215
C 0.4514 -1.2942 -0.3218
C 1.3118 -0.2155 0.1672
C -0.0444 0.0747 -0.5600
C -1.1891 0.5783 0.2571
Cl -0.9838 2.3134 0.6505
H 2.2183 0.0168 -0.3736
H 1.3421 -0.0208 1.2319
H 0.0403 0.4768 -1.5613
H -2.1309 0.4861 -0.2739
H -1.2621 0.0515 1.2053

Rotational constants (GHz): 9.449, 1.374, 1.265

### O=C1OC[C@@H](c2ccccc2)[C@@H]1OC(F)(F)F, C11H9F3O3

26
C11H9F3O3
O 0.0105 -1.3428 -3.8474
C -0.1678 -1.3838 -2.6713
O -0.6912 -2.4512 -2.0249
C -0.8200 -2.1709 -0.6184
C -0.8043 -0.6466 -0.4963
C -0.4225 -0.1167 0.8558
C 0.8057 -0.4373 1.4375
C 1.1519 0.0707 2.6825
C 0.2727 0.9058 3.3651
C -0.9510 1.2308 2.7943
C -1.2945 0.7211 1.5464
C 0.1328 -0.2984 -1.6388
O -0.1220 0.9940 -2.1608
C 0.9609 1.7714 -2.3414
F 1.8502 1.2275 -3.1694
F 0.5569 2.9213 -2.8398
F 1.6029 2.0079 -1.1908
H -1.7471 -2.6175 -0.2740
H 0.0187 -2.6252 -0.0912
H -1.7902 -0.2658 -0.7711
H 1.5038 -1.0826 0.9187
H 2.1072 -0.1828 3.1191
H 0.5430 1.3022 4.3331
H -1.6376 1.8818 3.3161
H -2.2455 0.9818 1.1007
H 1.1766 -0.3948 -1.3336

Rotational constants (GHz): 0.645, 0.371, 0.271

### Cc1cc2ccc(N)cc2o1, C9H9NO

20
C9H9NO
C 1.2641 -0.5256 -3.4114
C 0.5473 -0.3013 -2.1357
C -0.7597 -0.1512 -1.8244
C -0.8206 0.0406 -0.3963
C -1.8189 0.2507 0.5566
C -1.4552 0.3990 1.8849
C -0.1102 0.3398 2.2946
N 0.2112 0.5612 3.6404
C 0.8986 0.1289 1.3576
C 0.5040 -0.0126 0.0388
O 1.3442 -0.2224 -1.0134
H 0.5511 -0.5675 -4.2304
H 1.8210 -1.4616 -3.3829
H 1.9727 0.2795 -3.6033
H -1.5762 -0.1717 -2.5249
H -2.8607 0.2990 0.2723
H -2.2172 0.5719 2.6335
H -0.5233 0.3043 4.2788
H 1.0873 0.1536 3.9223
H 1.9403 0.0855 1.6430

Rotational constants (GHz): 3.257, 0.723, 0.594

### O=C1OC[C@@H]([SiH3])[C@@H]1c1ccc(Cl)cc1, C10H11ClO2Si

25
C10H11ClO2Si
O -1.0707 -1.3059 2.5877
C -1.1175 -1.4738 1.4065
O -1.4256 -2.6705 0.8502
C -1.4140 -2.5684 -0.5847
C -0.5413 -1.3590 -0.9019
Si -0.8331 -0.5884 -2.5870
C -0.8651 -0.4531 0.2978
C 0.1694 0.5794 0.6317
C 1.3807 0.2134 1.2184
C 2.3560 1.1624 1.4888
C 2.1153 2.4926 1.1674
Cl 3.3240 3.6827 1.5086
C 0.9184 2.8826 0.5862
C -0.0489 1.9192 0.3238
H -2.4443 -2.4353 -0.9220
H -1.0261 -3.5037 -0.9768
H 0.5086 -1.6579 -0.8203
H -2.2318 -0.1137 -2.6398
H 0.0832 0.5468 -2.7929
H -0.6196 -1.5991 -3.6412
H -1.8279 0.0442 0.1323
H 1.5618 -0.8188 1.4879
H 3.2899 0.8814 1.9520
H 0.7465 3.9221 0.3500
H -0.9878 2.2207 -0.1227

Rotational constants (GHz): 1.010, 0.289, 0.244

### O=C1OC[C@@H]([SiH3])[C@H]1c1ccc(Cl)cc1, C10H11ClO2Si

25
C10H11ClO2Si
O -1.9573 -1.9887 1.9909
C -1.3357 -0.9762 1.8690
O -0.5322 -0.4919 2.8495
C 0.1073 0.7230 2.4215
C -0.7436 1.2571 1.2698
Si 0.1607 2.4516 0.1313
C -1.2789 -0.0531 0.6566
C -0.3896 -0.6302 -0.4206
C 0.7212 -1.4169 -0.1163
C 1.5759 -1.8620 -1.1172
C 1.3119 -1.5206 -2.4363
Cl 2.3726 -2.0721 -3.6868
C 0.2030 -0.7548 -2.7678
C -0.6416 -0.3163 -1.7558
H 0.1463 1.3928 3.2754
H 1.1251 0.4780 2.1102
H -1.5942 1.7911 1.7039
H -0.7136 2.8246 -0.9966
H 0.4873 3.6615 0.9131
H 1.4091 1.8503 -0.3727
H -2.2867 0.0633 0.2640
H 0.9229 -1.7049 0.9079
H 2.4344 -2.4724 -0.8804
H 0.0045 -0.5120 -3.8011
H -1.5087 0.2788 -2.0111

Rotational constants (GHz): 0.936, 0.327, 0.279